# Computed proton affinities of FC(F)C1CCOC1 (isolated molecules, 298.15 K, ±1.9 kJ/mol)

ion formed: atom | proton affinity (kJ/mol)
FC(F)C1CC[OH+]C1: O | 813.0